Computed positions (Å), relaxed molecules. Atoms in the order of the SMILES, hydrogens last

{"atoms": ["N", "C", "C", "C", "C", "C", "O", "C", "C", "C", "O", "O", "C", "C", "H", "H", "H", "H", "H", "H", "H", "H", "H", "H", "H"],
 "positions": [[-0.801, 4.605, -1.082], [-0.344, 3.312, -0.82], [-0.883, 2.217, -1.499], [-0.479, 0.927, -1.194], [0.478, 0.697, -0.207], [0.898, -0.679, 0.149], [0.682, -1.701, -0.834], [-0.068, -1.757, 0.38], [0.256, -2.908, 1.282], [-0.499, -4.152, 0.891], [-1.512, -4.18, 0.247], [0.084, -5.262, 1.388], [1.024, 1.789, 0.46], [0.616, 3.084, 0.165], [-1.178, 4.732, -2.007], [-0.146, 5.333, -0.851], [-1.625, 2.381, -2.27], [-0.889, 0.088, -1.739], [1.856, -0.755, 0.656], [-1.12, -1.526, 0.258], [1.324, -3.115, 1.273], [-0.025, -2.676, 2.312], [-0.475, -6.003, 1.123], [1.779, 1.631, 1.22], [1.047, 3.921, 0.7]]}

Bonds of each atom but hydrogen, with their lengths:
N1: C2 1.396, H15 1.007, H16 1.006
C2: N1 1.396, C3 1.397, C14 1.394
C3: C2 1.397, C4 1.386, H17 1.083
C4: C3 1.386, C5 1.394, H18 1.081
C5: C4 1.394, C6 1.482, C13 1.391
C6: C5 1.482, O7 1.434, C8 1.466, H19 1.087
O7: C6 1.434, C8 1.428
C8: C6 1.466, O7 1.428, C9 1.498, H20 1.084
C9: C8 1.498, C10 1.507, H21 1.088, H22 1.093
C10: C9 1.507, O11 1.201, O12 1.349
O11: C10 1.201
O12: C10 1.349, H23 0.965
C13: C5 1.391, C14 1.389, H24 1.083
C14: C2 1.394, C13 1.389, H25 1.083

Double bond: C10=O11
Aromatic bonds: C2:C3, C2:C14, C3:C4, C4:C5, C5:C13, C13:C14

SMILES: Nc1ccc([C@@H]2O[C@H]2CC(=O)O)cc1

---

{"atoms": ["C", "C", "C", "C", "C", "O", "C", "C", "C", "F", "H", "H", "H", "H", "H", "H", "H", "H", "H", "H", "H", "H", "H"],
 "positions": [[-0.893, 0.275, -2.53], [-0.141, 0.963, -1.673], [0.446, 0.379, -0.424], [1.95, 0.574, -0.355], [2.574, -0.099, 0.857], [-0.105, 1.023, 0.726], [-1.436, 0.619, 1.008], [-1.469, -0.742, 1.632], [-2.009, -1.82, 1.084], [-2.611, -1.782, -0.12], [-1.298, 0.731, -3.421], [-1.125, -0.768, -2.356], [0.07, 2.013, -1.846], [0.216, -0.693, -0.385], [2.384, 0.181, -1.276], [2.151, 1.648, -0.338], [2.15, 0.299, 1.777], [2.393, -1.175, 0.839], [3.651, 0.059, 0.881], [-1.824, 1.358, 1.706], [-2.048, 0.641, 0.104], [-0.994, -0.875, 2.595], [-2.033, -2.807, 1.518]]}

Bonds of each atom but hydrogen, with their lengths:
C1: C2 1.332, H11 1.080, H12 1.083
C2: C1 1.332, C3 1.499, H13 1.085
C3: C2 1.499, C4 1.518, O6 1.429, H14 1.097
C4: C3 1.518, C5 1.520, H15 1.091, H16 1.093
C5: C4 1.520, H17 1.088, H18 1.091, H19 1.089
O6: C3 1.429, C7 1.419
C7: O6 1.419, C8 1.498, H20 1.088, H21 1.092
C8: C7 1.498, C9 1.324, H22 1.082
C9: C8 1.324, F10 1.347, H23 1.078
F10: C9 1.347

Double bonds: C1=C2, C8=C9

SMILES: C=C[C@@H](CC)OC/C=C\F

---

{"atoms": ["C", "C", "C", "O", "C", "C", "C", "C", "C", "O", "C", "C", "C", "C", "H", "H", "H", "H", "H", "H", "H", "H", "H", "H", "H", "H", "H", "H", "H", "H", "H", "H", "H", "H"],
 "positions": [[0.033, 0.47, -2.271], [0.494, -0.527, -1.516], [0.656, -0.436, -0.027], [-0.108, -1.462, 0.608], [-1.512, -1.275, 0.503], [-1.966, -0.101, 1.317], [-2.595, 0.989, 0.866], [-2.974, 1.252, -0.533], [-4.064, 2.179, -0.845], [-2.707, 2.596, -0.982], [2.107, -0.581, 0.462], [2.12, -0.444, 1.985], [2.948, 0.539, -0.145], [2.689, -1.938, 0.071], [-0.068, 0.363, -3.342], [-0.252, 1.421, -1.838], [0.752, -1.478, -1.969], [0.293, 0.545, 0.302], [-1.951, -2.191, 0.897], [-1.807, -1.181, -0.543], [-1.721, -0.154, 2.372], [-2.846, 1.783, 1.56], [-2.73, 0.501, -1.272], [-4.606, 2.065, -1.776], [-4.604, 2.646, -0.031], [3.147, -0.473, 2.352], [1.679, 0.507, 2.291], [1.56, -1.248, 2.455], [3.968, 0.482, 0.235], [2.984, 0.469, -1.231], [2.544, 1.519, 0.118], [3.689, -2.044, 0.493], [2.069, -2.749, 0.445], [2.778, -2.038, -1.01]]}

Bonds of each atom but hydrogen, with their lengths:
C1: C2 1.333, H15 1.081, H16 1.083
C2: C1 1.333, C3 1.501, H17 1.085
C3: C2 1.501, O4 1.428, C11 1.538, H18 1.097
O4: C3 1.428, C5 1.420
C5: O4 1.420, C6 1.499, H19 1.090, H20 1.091
C6: C5 1.499, C7 1.337, H21 1.084
C7: C6 1.337, C8 1.473, H22 1.084
C8: C7 1.473, C9 1.465, O10 1.442, H23 1.082
C9: C8 1.465, O10 1.426, H24 1.083, H25 1.083
O10: C8 1.442, C9 1.426
C11: C3 1.538, C12 1.529, C13 1.526, C14 1.527
C12: C11 1.529, H26 1.091, H27 1.092, H28 1.087
C13: C11 1.526, H29 1.090, H30 1.089, H31 1.092
C14: C11 1.527, H32 1.091, H33 1.087, H34 1.089

Double bonds: C1=C2, C6=C7

SMILES: C=C[C@@H](OC/C=C\[C@H]1CO1)C(C)(C)C

---

{"atoms": ["O", "C", "O", "C", "C", "C", "O", "C", "C", "C", "C", "S", "H", "H", "H", "H", "H", "H", "H", "H", "H", "H"],
 "positions": [[0.296, 0.241, -2.294], [-0.083, -0.606, -1.523], [-0.839, -1.647, -1.898], [0.164, -0.598, -0.029], [1.501, 0.062, 0.306], [2.692, -0.814, -0.048], [2.656, -1.292, -1.381], [-0.99, 0.13, 0.61], [-1.449, 1.389, 0.331], [-2.536, 1.773, 1.163], [-2.881, 0.799, 2.056], [-1.89, -0.585, 1.884], [-0.989, -1.552, -2.847], [0.162, -1.635, 0.309], [1.529, 0.279, 1.374], [1.556, 1.016, -0.221], [3.619, -0.267, 0.148], [2.696, -1.706, 0.578], [2.516, -0.54, -1.966], [-1.026, 2.008, -0.447], [-3.04, 2.725, 1.1], [-3.662, 0.819, 2.796]]}

Bonds of each atom but hydrogen, with their lengths:
O1: C2 1.206
C2: O1 1.206, O3 1.340, C4 1.514
O3: C2 1.340, H13 0.965
C4: C2 1.514, C5 1.528, C8 1.507, H14 1.091
C5: C4 1.528, C6 1.520, H15 1.090, H16 1.091
C6: C5 1.520, O7 1.417, H17 1.094, H18 1.090
O7: C6 1.417, H19 0.963
C8: C4 1.507, C9 1.369, S12 1.716
C9: C8 1.369, C10 1.422, H20 1.080
C10: C9 1.422, C11 1.366, H21 1.079
C11: C10 1.366, S12 1.711, H22 1.076
S12: C8 1.716, C11 1.711

Double bond: O1=C2
Aromatic bonds: C8:C9, C8:S12, C9:C10, C10:C11, C11:S12

SMILES: O=C(O)[C@@H](CCO)c1cccs1

---

{"atoms": ["F", "C", "F", "F", "C", "C", "C", "C", "C", "S", "H", "H", "H", "H", "H", "H", "H"],
 "positions": [[-3.481, -1.564, -0.14], [-2.591, -1.021, -0.985], [-3.302, -0.454, -1.972], [-1.894, -2.024, -1.524], [-1.732, -0.021, -0.296], [-0.407, -0.134, -0.232], [0.453, 0.858, 0.429], [1.819, 1.144, -0.145], [1.71, 0.439, 1.17], [2.082, -1.297, 1.313], [-2.269, 0.808, 0.148], [0.077, -0.984, -0.693], [-0.07, 1.696, 0.871], [2.165, 2.167, -0.145], [2.118, 0.548, -0.995], [1.923, 1.02, 2.055], [3.404, -1.183, 1.141]]}

Bonds of each atom but hydrogen, with their lengths:
F1: C2 1.342
C2: F1 1.342, F3 1.342, F4 1.335, C5 1.487
F3: C2 1.342
F4: C2 1.335
C5: C2 1.487, C6 1.331, H11 1.083
C6: C5 1.331, C7 1.470, H12 1.081
C7: C6 1.470, C8 1.509, C9 1.518, H13 1.082
C8: C7 1.509, C9 1.496, H14 1.080, H15 1.080
C9: C7 1.518, C8 1.496, S10 1.781, H16 1.080
S10: C9 1.781, H17 1.338

Double bond: C5=C6

SMILES: FC(F)(F)/C=C/[C@@H]1C[C@@H]1S

---

{"atoms": ["S", "C", "Br", "H"],
 "positions": [[0.796, 1.376, 0.374], [0.125, -0.044, 0.1], [-1.394, -0.352, -0.992], [0.472, -0.981, 0.516]]}

Bonds of each atom but hydrogen, with their lengths:
S1: C2 1.594
C2: S1 1.594, Br3 1.896, H4 1.082
Br3: C2 1.896

Double bond: S1=C2

SMILES: S=CBr